A molecule relaxed and distorted: calculated positions (Å); atoms in the order of the SMILES, hydrogens last

**CN(C)/C=C/CC=O**

4.6 kcal/mol higher:
19
positions
C -1.000 1.798 -0.579
N 0.339 1.324 -0.511
C 1.323 2.293 -0.114
C 0.506 0.030 0.055
C -0.471 -0.808 0.411
C -0.121 -2.210 0.898
C -0.454 -3.166 -0.253
O -1.305 -4.015 -0.158
H -1.026 2.763 -1.098
H -1.434 1.924 0.427
H -1.633 1.107 -1.134
H 1.259 3.117 -0.827
H 2.346 1.893 -0.161
H 1.145 2.677 0.891
H 1.565 -0.211 0.206
H -1.465 -0.547 0.313
H -0.695 -2.524 1.748
H 0.914 -2.303 1.061
H 0.160 -3.038 -1.145

Relaxed:
19
positions
C -1.008 1.804 -0.580
N 0.344 1.302 -0.511
C 1.326 2.294 -0.124
C 0.513 0.050 0.052
C -0.445 -0.822 0.406
C -0.125 -2.213 0.870
C -0.446 -3.198 -0.226
O -1.300 -4.048 -0.157
H -1.006 2.753 -1.112
H -1.445 1.959 0.416
H -1.637 1.103 -1.127
H 1.294 3.128 -0.822
H 2.321 1.854 -0.159
H 1.154 2.680 0.888
H 1.554 -0.226 0.181
H -1.492 -0.570 0.305
H -0.691 -2.490 1.758
H 0.943 -2.290 1.090
H 0.146 -3.067 -1.150